Conformers of O=C(N[C@H]1CC[C@@H]2CCN[C@@H]2C1)c1c[nH]cn1, computed (gas phase, atoms numbered as in the SMILES, hydrogens last, ±0.1 kcal/mol):

conformer: shape | energy above the lowest (kcal/mol)
1: O1-C2-N3-C4 3°; C2-N3-C4-C5 82°; O1-C2-C13-C14 1°; N3 on C4 equatorial; C8 on C7 equatorial; N10 on C11 axial | 0.00
2: O1-C2-N3-C4 2°; C2-N3-C4-C5 -61°; O1-C2-C13-C14 1°; N3 on C4 equatorial; C8 on C7 equatorial; N10 on C11 axial | 1.70
3: O1-C2-N3-C4 0°; C2-N3-C4-C5 159°; O1-C2-C13-C14 -1° | 3.69
4: O1-C2-N3-C4 -3°; C2-N3-C4-C5 147°; O1-C2-C13-C14 -1° | 4.75
5: O1-C2-N3-C4 171°; C2-N3-C4-C5 162°; O1-C2-C13-C14 -1°; N3 on C4 equatorial; C8 on C7 equatorial; N10 on C11 axial | 4.99